Reaction thermochemistry (computed, isolated molecules, 298.15 K, machine-learned potential, ±0.8 kcal/mol)

| reaction | type | reaction enthalpy (kcal/mol) |
| --- | --- | --- |
| Nc1ccc2ccc(C3CC3)cc2n1 + ClCl -> Nc1ccc2c(Cl)cc(C3CC3)cc2n1 + Cl | chlorination of the aromatic ring | -29.9 |
| Nc1ccc2ccc(C3CC3)cc2n1 + O[N+](=O)[O-] -> Nc1ccc2ccc(C3CC3)c([N+](=O)[O-])c2n1 + O | nitration of the aromatic ring with nitric acid | -25.7 |
| Nc1ccc2ccc(C3CC3)nc2c1 + [H][H] -> CC(C)c1ccc2ccc(N)cc2n1 | opening of the three-membered ring with hydrogen | -35.3 |
| Nc1ccc2ccc(C3CC3)nc2c1 + O[N+](=O)[O-] -> Nc1ccc2c([N+](=O)[O-])cc(C3CC3)nc2c1 + O | nitration of the aromatic ring with nitric acid | -26.5 |
| Nc1ccc2ccc(C=O)cc2n1 + [H][H] -> Nc1ccc2ccc(CO)cc2n1 | hydrogenation of the C=O bond | -13.7 |
| Nc1ccc2ccc(C=O)cc2n1 + OO -> Nc1ccc2ccc(C(=O)O)cc2n1 + O | oxidation of the C(=O)-H group with hydrogen peroxide | -86.6 |
| Nc1ccc2ccc(CO)nc2c1 + C -> CO + Cc1ccc2ccc(N)cc2n1 | exchange of groups with methane | 7.5 |
| Nc1ccc2ccc(CO)nc2c1 + ClCl -> Nc1ccc2ccc(C(O)Cl)nc2c1 + Cl | chlorination of a saturated carbon | -33.4 |
| Nc1ccc2ccc(Cc3ccccc3)cc2n1 + ClCl -> Nc1ccc2c(Cl)cc(Cc3ccccc3)cc2n1 + Cl | chlorination of the aromatic ring | -29.8 |
| Nc1ccc2ccc(Cc3ccccc3)cc2n1 + ClCl -> Nc1ccc2ccc(Cc3ccc(Cl)cc3)cc2n1 + Cl | chlorination of the aromatic ring | -29.6 |
| Nc1ccc2ccc(Cc3ccccc3)nc2c1 + O[N+](=O)[O-] -> Nc1ccc2ccc(Cc3cccc([N+](=O)[O-])c3)nc2c1 + O | nitration of the aromatic ring with nitric acid | -31.3 |
| Nc1ccc2ccc(Cc3ccccc3)nc2c1 + C -> Cc1ccc2ccc(N)cc2n1 + Cc1ccccc1 | exchange of groups with methane | 2.9 |
| Nc1ccc2ccc(Cl)cc2n1 + ClCl -> Nc1ccc2ccc(Cl)c(Cl)c2n1 + Cl | chlorination of the aromatic ring | -25.8 |
| Nc1ccc2ccc(Cl)cc2n1 + O[N+](=O)[O-] -> Nc1ccc2cc([N+](=O)[O-])c(Cl)cc2n1 + O | nitration of the aromatic ring with nitric acid | -23.7 |
| Nc1ccc2ccc(Cl)nc2c1 + O[N+](=O)[O-] -> Nc1ccc2ccc(Cl)nc2c1[N+](=O)[O-] + O | nitration of the aromatic ring with nitric acid | -25.4 |
| Nc1ccc2ccc(Cl)nc2c1 + ClCl -> Nc1cc(Cl)c2ccc(Cl)nc2c1 + Cl | chlorination of the aromatic ring | -29.0 |